Conformers (calculated, gas phase, atoms numbered as in the SMILES, hydrogens last, ±0.1 kcal/mol):

C=CO[C@H](/C=C\P(C)C)P(C)C:

conformer	shape	ΔE (kcal/mol)
1	C1-C2-O3-C4 174°; C2-O3-C4-C5 -72°; O3-C4-C5-C6 144°; C5-C6-P7-C8 -160°; O3-C4-P10-C11 54°	0.00
2	C1-C2-O3-C4 4°; C2-O3-C4-C5 -74°; O3-C4-C5-C6 -18°; C5-C6-P7-C8 -135°; O3-C4-P10-C11 52°	0.84
3	C1-C2-O3-C4 171°; C2-O3-C4-C5 -71°; O3-C4-C5-C6 138°; C5-C6-P7-C8 127°; O3-C4-P10-C11 77°	0.92
4	C1-C2-O3-C4 -176°; C2-O3-C4-C5 -162°; O3-C4-C5-C6 139°; C5-C6-P7-C8 131°; O3-C4-P10-C11 176°	1.01

O/N=C/c1ccc(O)c(OCOc2nccs2)c1C(F)(F)F:

conformer	shape	ΔE (kcal/mol)
1	H23-O1-N2-C3 -179°; N2-C3-C4-C5 15°; C6-C7-O8-H27 179°; C7-C9-O10-C11 -86°; C9-O10-C11-O12 170°; hydrogen bond O8-H···N14 1.83 Å	0.00
2	H23-O1-N2-C3 -178°; N2-C3-C4-C5 21°; C6-C7-O8-H27 178°; C7-C9-O10-C11 109°; C9-O10-C11-O12 -62°; hydrogen bond O8-H···N14 2.12 Å	1.31
3	H23-O1-N2-C3 179°; N2-C3-C4-C5 -16°; C6-C7-O8-H27 -179°; C7-C9-O10-C11 -105°; C9-O10-C11-O12 80°	2.53
4	H23-O1-N2-C3 -179°; N2-C3-C4-C5 122°; C6-C7-O8-H27 179°; C7-C9-O10-C11 -83°; C9-O10-C11-O12 168°; hydrogen bond O8-H···N14 1.82 Å	3.28
5	H23-O1-N2-C3 179°; N2-C3-C4-C5 -16°; C6-C7-O8-H27 172°; C7-C9-O10-C11 97°; C9-O10-C11-O12 -84°	3.68

O/N=C\c1ccc(O)c(OCOc2nccs2)c1C(F)(F)F:

conformer	shape	ΔE (kcal/mol)
1	H23-O1-N2-C3 -177°; N2-C3-C4-C5 -52°; C6-C7-O8-H27 -175°; C7-C9-O10-C11 78°; C9-O10-C11-O12 -167°; hydrogen bond O8-H···N14 1.81 Å	0.00
2	H23-O1-N2-C3 -176°; N2-C3-C4-C5 -54°; C6-C7-O8-H27 176°; C7-C9-O10-C11 -79°; C9-O10-C11-O12 166°; hydrogen bond O8-H···N14 1.81 Å	0.21
3	H23-O1-N2-C3 -175°; N2-C3-C4-C5 -39°; C6-C7-O8-H27 -177°; C7-C9-O10-C11 -91°; C9-O10-C11-O12 170°; hydrogen bond O8-H···N14 1.85 Å	0.91
4	H23-O1-N2-C3 176°; N2-C3-C4-C5 40°; C6-C7-O8-H27 179°; C7-C9-O10-C11 109°; C9-O10-C11-O12 -62°; hydrogen bond O8-H···N14 2.17 Å	1.91

c1cc2c(nn1)[C@H](/N=N/[C@@H]1CCCN1)CCC2:

conformer	shape	ΔE (kcal/mol)
1	C4-C7-N8-N9 116°; N8-N9-C10-C11 -126°	0.00
2	C4-C7-N8-N9 -13°; N8-N9-C10-C11 -113°	0.49
3	C4-C7-N8-N9 -18°; N8-N9-C10-C11 -130°	0.87
4	C4-C7-N8-N9 -18°; N8-N9-C10-C11 -116°	1.98

CC(=O)[C@H](C)C#N:

conformer	shape	ΔE (kcal/mol)
1	C1-C2-C4-C5 168°	0.00
2	C1-C2-C4-C5 98°	0.40

FC(F)(F)NC(=S)Nc1ccc(Cl)cc1:

conformer	shape	ΔE (kcal/mol)
1	F1-C2-N5-C6 -171°; C2-N5-C6-S7 150°; N5-C6-N8-C9 -180°; C6-N8-C9-C10 135°	0.00
2	F1-C2-N5-C6 -63°; C2-N5-C6-S7 3°; N5-C6-N8-C9 -6°; C6-N8-C9-C10 -52°	1.58
3	F1-C2-N5-C6 -39°; C2-N5-C6-S7 126°; N5-C6-N8-C9 -35°; C6-N8-C9-C10 -31°	3.66
4	F1-C2-N5-C6 -60°; C2-N5-C6-S7 -3°; N5-C6-N8-C9 179°; C6-N8-C9-C10 55°	4.08